Isomers of C7H11NO, computed (isolated molecules, 298.15 K, machine-learned potential, ±1.7 kJ/mol)

isomer                           ΔH relative to the lowest isomer listed (kJ/mol)
C#C[C@@H]1C[C@]1(N)OCC           266.9
O/N=C/[C@@H]1CC[C@@H]2C[C@@H]21  215.0
CC(=O)[C@@]12CCN[C@@H]1C2        85.9
NC(=O)[C@]12CC[C@H]1CC2          82.8
C=C(C(N)=O)C1CCC1                59.0
CCc1ccoc1CN                      52.9
CCOc1c[nH]cc1C                   51.9
NC(=O)[C@@H]1CC[C@@H]2C[C@@H]21  0.0